Relaxed molecules, computed positions (Å). Atoms in the order of the SMILES, hydrogens last

**C=C[C@H](N/C=C/C1CCC1)c1cccs1**

C1: at (-0.144, 0.249, -4.476)
C2: at (-0.162, -0.699, -3.543)
C3: at (-0.050, -0.471, -2.056)
N4: at (-1.166, -1.145, -1.422)
C5: at (-1.234, -1.246, -0.036)
C6: at (-0.259, -0.974, 0.842)
C7: at (-0.412, -1.184, 2.304)
C8: at (0.667, -1.984, 3.080)
C9: at (0.482, -1.012, 4.263)
C10: at (-0.118, 0.000, 3.264)
C11: at (0.097, 0.981, -1.681)
C12: at (1.255, 1.685, -1.495)
C13: at (1.030, 3.055, -1.187)
C14: at (-0.300, 3.363, -1.144)
S15: at (-1.275, 1.994, -1.473)
H16: at (-0.040, 1.294, -4.218)
H17: at (-0.230, -0.006, -5.522)
H18: at (-0.267, -1.741, -3.823)
H19: at (0.859, -0.977, -1.710)
H20: at (-2.052, -0.982, -1.874)
H21: at (-2.183, -1.630, 0.318)
H22: at (0.687, -0.563, 0.506)
H23: at (-1.399, -1.595, 2.526)
H24: at (1.643, -1.850, 2.611)
H25: at (0.494, -3.047, 3.243)
H26: at (-0.273, -1.375, 4.958)
H27: at (1.365, -0.714, 4.823)
H28: at (0.655, 0.642, 2.840)
H29: at (-0.957, 0.615, 3.581)
H30: at (2.232, 1.232, -1.576)
H31: at (1.814, 3.773, -0.999)
H32: at (-0.757, 4.312, -0.923)

**C=CS[C@H](C=C)c1ccc(OC)cc1**

C1: at (4.257, 0.324, -2.828)
C2: at (3.602, 0.313, -1.665)
S3: at (2.090, -0.538, -1.438)
C4: at (1.300, 0.510, -0.153)
C5: at (2.125, 0.531, 1.095)
C6: at (2.747, 1.618, 1.548)
C7: at (-0.084, -0.039, 0.078)
C8: at (-0.280, -1.356, 0.509)
C9: at (-1.552, -1.844, 0.740)
C10: at (-2.665, -1.022, 0.547)
O11: at (-3.872, -1.591, 0.805)
C12: at (-5.014, -0.777, 0.627)
C13: at (-2.488, 0.288, 0.115)
C14: at (-1.198, 0.763, -0.118)
H15: at (3.850, -0.142, -3.715)
H16: at (5.227, 0.793, -2.902)
H17: at (4.014, 0.785, -0.781)
H18: at (1.222, 1.520, -0.557)
H19: at (2.204, -0.408, 1.629)
H20: at (3.330, 1.595, 2.457)
H21: at (2.680, 2.562, 1.021)
H22: at (0.572, -2.006, 0.654)
H23: at (-1.711, -2.860, 1.071)
H24: at (-4.980, 0.097, 1.280)
H25: at (-5.107, -0.451, -0.410)
H26: at (-5.866, -1.392, 0.892)
H27: at (-3.331, 0.943, -0.048)
H28: at (-1.068, 1.783, -0.455)